Isomers, calculated (gas phase, 298.15 K):

C9H17N (±0.009 eV)

isomer: ΔH relative to the lowest isomer listed (eV)
- NC[C@H]1CC[C@H]2CC[C@@H]2C1: 0.287
- NC[C@H]1CC[C@@H]2CC[C@H]2C1: 0.214
- NC[C@H]1CC[C@H]2CC[C@H]2C1: 0.001
- NC[C@H]1CC[C@@H]2CC[C@@H]2C1: 0.000

C13H16N4O5S2 (±0.04 eV)

- C#CCOC(=O)[C@H]1CSC[C@H](S(=O)(=O)Nc2cn[nH]c2)[C@H]1C(N)=O: 2.137
- CC(=O)Nc1c(C(C)C)sc(O)c1S(=O)(=O)Nc1cnc(O)cn1: 0.000

C20H34OS (±0.04 eV)

- CC(C)[C@H]1CC[C@@](CCC2CC2)(CC(=O)[C@H]2CCCSC2)C1: 0.884
- C=C[C@H]1[C@@H]2CCCCC[C@H]2CC[C@@H]1O[C@@H]1CC[C@H](C)C[C@H]1S: 0.663
- O[C@H](C1CCCC1)[C@H]1CCC[C@H]2[C@H]3CCCC[C@H]3CCS[C@@H]21: 0.000

C18H17N3 (±0.013 eV)

- CN(C)c1ccc2c(/N=C\c3ccccc3)cncc2c1: 0.218
- CN(C)c1ccc2c(/N=C/c3ccccc3)cncc2c1: 0.000

C3H6BNO4 (±0.018 eV)

- NCC(=O)C(=O)B(O)O: 0.669
- O=C1N[C@H](O)[C@@H]1B(O)O: 0.000

C8H18N2O2S (±0.01 eV)

- CN(C)[C@H]1CCC[C@H](S(C)(=O)=O)N1: 0.001
- CN(C)[C@H]1CCC[C@@H](S(C)(=O)=O)N1: 0.000